# Bonds broken and formed (calculated, gas phase, 298.15 K, bond dissociation enthalpies in kJ/mol, machine-learned potential, ±2 kJ/mol)

CC(C)(C)N1CC1[SiH3] + hydrogen chloride (Cl) → CC(C)(CCl)N1CC1[SiH3] + hydrogen ([H][H]): ΔH 65.6 kJ/mol
  broken: C-H in CC(C)(C)N1CC1[SiH3] 423.2, Cl-H in hydrogen chloride (Cl) 431.1
  formed: C-Cl in CC(C)(CCl)N1CC1[SiH3] 353.3, H-H in hydrogen ([H][H]) 435.4